Binding of pairs of molecules (calculated, gas phase, best geometry found, against the relaxed molecules far apart, machine-learned potential, ±0.1 kcal/mol)

pair: binding energy (kcal/mol)
C#C/C=C/P with pyridine (c1ccncc1): 4.0